**Geometry and vibrations (calculated, isolated molecules, Å, at the energy minimum)**

COC(=O)c1ccc(S(C)(=O)=O)[nH]1, C7H9NO4S

Vibrational wavenumbers, cm⁻¹: 40, 54, 86, 111, 124, 154, 173, 215, 219, 258, 312, 327, 332, 408, 455, 502, 520, 575, 613, 633, 676, 780, 784, 809, 822, 901, 948, 966, 979, 993, 1034, 1060, 1128, 1182, 1186, 1220, 1249, 1257, 1354, 1356, 1388, 1436, 1459, 1461, 1466, 1480, 1497, 1504, 1509, 1586, 1772, 3060, 3069, 3153, 3165, 3178, 3186, 3262, 3275, 3623
Zero-point energy: 433 kJ/mol
Entropy at 298.15 K (vibrations below 60 cm^-1 counted as 60): 475.6 J/(mol K)
Rotational constants (GHz): 2.044, 0.337, 0.310

22
C7H9NO4S
O 1.9743 2.2506 -1.7000
C 1.4013 0.3937 -0.0582
H 2.6014 2.4078 1.7381
H -4.3999 -1.5247 -0.1920
N 0.1550 0.3491 -0.5992
H 0.0669 -2.2434 1.3769
H 2.9579 3.6905 0.5448
C -3.7386 -2.3674 -0.3728
C 1.5411 -0.6558 0.8320
H -0.1917 0.9553 -1.3264
C 0.3222 -1.3627 0.8154
H 1.2657 3.1872 0.8262
O -2.4067 -2.0549 0.0561
O 3.8311 1.1697 -0.4245
C -1.8736 -0.9883 -0.5456
C 2.3012 2.8606 0.7979
H -4.0373 -3.2259 0.2164
H 2.4267 -0.8767 1.4011
C -0.5113 -0.7191 -0.0837
H -3.7440 -2.6060 -1.4327
S 2.4963 1.6745 -0.4945
O -2.4380 -0.3139 -1.3750

O=C(Cl)C(=O)C1CC1, C5H5ClO2

Vibrational wavenumbers, cm⁻¹: 30, 54, 163, 246, 281, 298, 441, 450, 567, 714, 771, 799, 835, 837, 905, 945, 1064, 1101, 1115, 1134, 1164, 1218, 1222, 1422, 1466, 1503, 1769, 1807, 3156, 3158, 3233, 3250, 3263
Zero-point energy: 242 kJ/mol
Entropy at 298.15 K (vibrations below 60 cm^-1 counted as 60): 374.5 J/(mol K)
Rotational constants (GHz): 4.120, 1.003, 0.860

13
C5H5ClO2
O 1.1567 1.4422 -0.2082
C -1.2218 0.0040 -1.1158
H -1.1057 1.0207 -1.4582
H -2.2276 -0.3840 -1.0932
H -0.7152 -1.0687 0.7872
O 0.4522 -0.1952 2.7659
C 0.6292 0.6215 0.4994
H 0.7670 -0.5395 -1.8745
C -0.3237 -0.4002 0.0395
Cl 2.0711 1.8178 2.5271
H -0.3176 -1.9754 -1.5184
C -0.1003 -0.9307 -1.3651
C 0.9358 0.5876 2.0145

CC[C@H]1CC[C@H](C(F)(F)F)C[C@H]1[Si](C)(C)C, C12H23F3Si

Vibrational wavenumbers, cm⁻¹: 51, 54, 56, 93, 125, 140, 164, 175, 180, 188, 195, 210, 213, 218, 226, 232, 242, 265, 278, 294, 349, 392, 427, 458, 476, 501, 543, 560, 579, 613, 662, 678, 693, 697, 713, 766, 775, 782, 809, 848, 859, 862, 875, 896, 917, 940, 970, 1006, 1029, 1054, 1067, 1083, 1126, 1132, 1139, 1158, 1182, 1219, 1227, 1257, 1279, 1287, 1289, 1290, 1298, 1305, 1322, 1330, 1340, 1361, 1382, 1383, 1390, 1407, 1418, 1430, 1460, 1460, 1461, 1472, 1473, 1478, 1493, 1499, 1501, 1508, 1514, 1516, 2958, 2993, 3022, 3023, 3023, 3025, 3026, 3035, 3038, 3041, 3049, 3058, 3084, 3098, 3100, 3102, 3103, 3106, 3108, 3109, 3116, 3118, 3123
Zero-point energy: 878 kJ/mol
Entropy at 298.15 K (vibrations below 60 cm^-1 counted as 60): 578.6 J/(mol K)
Rotational constants (GHz): 0.694, 0.309, 0.258

39
C12H23F3Si
H -0.9508 0.6674 1.4633
H -1.4871 2.8074 0.9368
Si 1.2988 0.7759 0.6617
C 2.2617 0.6453 -0.9426
C -0.1349 -2.2277 -0.2128
C -0.9783 -1.9455 -1.4529
H 0.8905 3.2379 0.4419
H 3.2724 1.0226 -0.7706
H -0.3843 2.2393 -1.2660
H -1.6475 -1.6113 1.1648
H 0.9150 -2.0119 -0.4321
H 1.7159 -0.1674 2.9297
C 2.2227 -0.2025 1.9637
C -1.3581 0.4234 -0.6270
H 2.3620 2.8867 1.3420
H 0.0633 -0.1879 -2.1286
C -0.1639 -3.6911 0.1476
C -0.6022 -1.3636 0.9556
C 1.3276 2.5734 1.1869
H -3.0582 2.4726 0.2149
H 2.3535 -0.3802 -1.3017
H -2.3879 0.1373 -0.3671
H -1.9575 1.9689 -1.9726
C -0.9418 -0.4617 -1.8012
F 0.2583 -4.4621 -0.8650
H -0.0325 -1.6029 1.8526
H 0.7946 2.7261 2.1268
H 1.8217 1.2423 -1.7418
H -1.6081 -0.2732 -2.6454
F 0.6311 -3.9594 1.1945
C -2.0411 2.8025 -0.0003
F -1.3932 -4.1146 0.4733
H 2.3415 -1.2519 1.6893
C -1.3963 1.8929 -1.0375
H -0.6288 -2.5436 -2.2943
C -0.4972 0.1330 0.6186
H -2.0928 3.8307 -0.3567
H 3.2209 0.2179 2.0994
H -2.0090 -2.2450 -1.2468